Calculated effects of one substituent (gas phase, 298.15 K, from a machine-learned potential, ±0.5 kcal/mol):

Deprotonation enthalpy:

substituent	molecule	product	deprotonation enthalpy (kcal/mol)
cyano	N#CC(N)C(=O)NCO	N#CC([NH-])C(=O)NCO	355.2
methoxycarbonyl	COC(=O)C(N)C(=O)NCO	COC(=O)C([NH-])C(=O)NCO	368.7
hydroxy	NC(O)C(=O)NCO	[NH-]C(O)C(=O)NCO	369.2
acetamido	CC(=O)NC(N)C(=O)NCO	CC(=O)NC([NH-])C(=O)NCO	369.3
ethynyl	C#CC(N)C(=O)NCO	C#CC([NH-])C(=O)NCO	369.8
phenyl	NC(C(=O)NCO)c1ccccc1	[NH-]C(C(=O)NCO)c1ccccc1	370.5
aminomethyl	NCC(N)C(=O)NCO	[NH-]C(CN)C(=O)NCO	371.1
vinyl	C=CC(N)C(=O)NCO	C=CC([NH-])C(=O)NCO	373.2
dimethylamino	CN(C)C(N)C(=O)NCO	CN(C)C([NH-])C(=O)NCO	373.9

Oxidation of the sulfur atom with hydrogen peroxide with OO:

substituent	molecule	product	reaction enthalpy (kcal/mol)
carbamoyl	NC(=O)CSCc1ccccc1	NC(=O)CS(=O)Cc1ccccc1 + O	-54.6
acetamido	CC(=O)NCSCc1ccccc1	CC(=O)NCS(=O)Cc1ccccc1 + O	-53.1
ethynyl	C#CCSCc1ccccc1	C#CCS(=O)Cc1ccccc1 + O	-52.8
H	CSCc1ccccc1	CS(=O)Cc1ccccc1 + O	-52.8
hydroxy	OCSCc1ccccc1	O=S(CO)Cc1ccccc1 + O	-52.7
methyl	CCSCc1ccccc1	CCS(=O)Cc1ccccc1 + O	-52.6
cyclopropyl	c1ccc(CSCC2CC2)cc1	O=S(Cc1ccccc1)CC1CC1 + O	-52.3
phenyl	c1ccc(CSCc2ccccc2)cc1	O=S(Cc1ccccc1)Cc1ccccc1 + O	-52.1
tert-butyl	CC(C)(C)CSCc1ccccc1	CC(C)(C)CS(=O)Cc1ccccc1 + O	-52.0
aminomethyl	NCCSCc1ccccc1	NCCS(=O)Cc1ccccc1 + O	-51.7
vinyl	C=CCSCc1ccccc1	C=CCS(=O)Cc1ccccc1 + O	-51.7
bromo	BrCSCc1ccccc1	O=S(CBr)Cc1ccccc1 + O	-50.4
oxiranyl	c1ccc(CSCC2CO2)cc1	O=S(Cc1ccccc1)CC1CO1 + O	-50.4
chloro	ClCSCc1ccccc1	O=S(CCl)Cc1ccccc1 + O	-50.4
formyl	O=CCSCc1ccccc1	O=CCS(=O)Cc1ccccc1 + O	-49.8
methoxy	COCSCc1ccccc1	COCS(=O)Cc1ccccc1 + O	-49.5
trifluoromethyl	FC(F)(F)CSCc1ccccc1	O=S(Cc1ccccc1)CC(F)(F)F + O	-49.0
fluoro	FCSCc1ccccc1	O=S(CF)Cc1ccccc1 + O	-48.0
acetoxy	CC(=O)OCSCc1ccccc1	CC(=O)OCS(=O)Cc1ccccc1 + O	-47.9
nitro	O=[N+]([O-])CSCc1ccccc1	O=[N+]([O-])CS(=O)Cc1ccccc1 + O	-47.5

Proton affinity:

substituent	molecule	product	proton affinity (kcal/mol)
cyanomethyl	CC(=O)OC(=S)CCC#N	CC(=O)OC(=[SH+])CCC#N	200.1
mercapto	CC(=O)OC(=S)CS	CC(=O)OC(=[SH+])CS	201.3
H	CC(=O)OC(C)=S	CC(=O)OC(C)=[SH+]	203.5
propynyl	CC#CCC(=S)OC(C)=O	CC#CCC(=[SH+])OC(C)=O	204.8
hydroxymethyl	CC(=O)OC(=S)CCO	CC(=O)OC(=[SH+])CCO	205.3
cyclopropyl	CC(=O)OC(=S)CC1CC1	CC(=O)OC(=[SH+])CC1CC1	207.1
tert-butyl	CC(=O)OC(=S)CC(C)(C)C	CC(=O)OC(=[SH+])CC(C)(C)C	207.5